Calculated electron affinities of radicals (isolated molecules, 298.15 K, from a machine-learned potential, ±0.5 kcal/mol):

{"radical": "[CH2]C(=O)Nc1cc([N+](=O)[O-])on1", "anion": "[CH2-]C(=O)Nc1cc([N+](=O)[O-])on1", "electron_affinity_kcal_per_mol": 60.1}
{"radical": "[CH2]C(=O)Nc1cc([N+](=O)[O-])no1", "anion": "[CH2-]C(=O)Nc1cc([N+](=O)[O-])no1", "electron_affinity_kcal_per_mol": 63.0}
{"radical": "CC(=O)[N]c1cc([N+](=O)[O-])no1", "anion": "CC(=O)[N-]c1cc([N+](=O)[O-])no1", "electron_affinity_kcal_per_mol": 87.0}
{"radical": "CC(=O)[N]c1cc([N+](=O)[O-])on1", "anion": "CC(=O)[N-]c1cc([N+](=O)[O-])on1", "electron_affinity_kcal_per_mol": 87.2}